# Calculated conformers (gas phase, atoms numbered as in the SMILES, hydrogens last, ±0.4 kJ/mol)

## CS(=O)(=O)[C@@H]1CCc2nocc2C1

conformer: shape | relative energy (kJ/mol)
1: C1-S2-C5-C6 -176° | 0.00
2: C1-S2-C5-C6 -67° | 0.00
3: C1-S2-C5-C6 83° | 5.31
4: C1-S2-C5-C6 -160° | 6.70
5: C1-S2-C5-C6 -57° | 7.92

## CN(C)[C@@]1(CO[C@@H]2N[C@@H]2P(C)C)CC[C@@H](CO)C1

1: C1-N2-C4-C5 -77°; N2-C4-C5-O6 -78°; C4-C5-O6-C7 -175°; C5-O6-C7-N8 -82°; N8-C9-P10-C11 109°; hydrogen bond O17-H···N2 1.86 Å | 0.00
2: C1-N2-C4-C5 -79°; N2-C4-C5-O6 175°; C4-C5-O6-C7 174°; C5-O6-C7-N8 -79°; N8-C9-P10-C11 -149°; hydrogen bond O17-H···N2 1.87 Å | 0.55
3: C1-N2-C4-C5 54°; N2-C4-C5-O6 40°; C4-C5-O6-C7 65°; C5-O6-C7-N8 -87°; N8-C9-P10-C11 -149°; hydrogen bond N8-H···N2 2.28 Å | 15.80
4: C1-N2-C4-C5 -75°; N2-C4-C5-O6 174°; C4-C5-O6-C7 171°; C5-O6-C7-N8 -79°; N8-C9-P10-C11 113° | 16.59
5: C1-N2-C4-C5 -171°; N2-C4-C5-O6 -55°; C4-C5-O6-C7 -176°; C5-O6-C7-N8 157°; N8-C9-P10-C11 -178° | 20.17

## CN(C)[C@@]1(CO[C@@H]2N[C@H]2P(C)C)CC[C@H](CO)C1

1: C1-N2-C4-C5 -78°; N2-C4-C5-O6 173°; C4-C5-O6-C7 173°; C5-O6-C7-N8 -78°; N8-C9-P10-C11 -92° | 0.00
2: C1-N2-C4-C5 -52°; N2-C4-C5-O6 78°; C4-C5-O6-C7 176°; C5-O6-C7-N8 -75°; N8-C9-P10-C11 -92° | 0.03
3: C1-N2-C4-C5 49°; N2-C4-C5-O6 -83°; C4-C5-O6-C7 175°; C5-O6-C7-N8 -78°; N8-C9-P10-C11 -89° | 1.31
4: C1-N2-C4-C5 -51°; N2-C4-C5-O6 -174°; C4-C5-O6-C7 -178°; C5-O6-C7-N8 -74°; N8-C9-P10-C11 -89° | 1.39
5: C1-N2-C4-C5 49°; N2-C4-C5-O6 170°; C4-C5-O6-C7 -177°; C5-O6-C7-N8 154°; N8-C9-P10-C11 -94° | 2.87